Conformers of C=C[C@]1(Cl)CCCN[C@H]1OCC, computed (isolated molecules, atoms numbered as in the SMILES, hydrogens last, machine-learned potential, ±0.004 eV)

{"conformer": "1", "shape": "C1-C2-C3-Cl4 124°; N8-C9-O10-C11 -70°; C9-O10-C11-C12 178°; C2 on C3 equatorial; Cl4 on C3 axial; O10 on C9 equatorial", "energy_above_the_lowest_ev": 0.000}
{"conformer": "2", "shape": "C1-C2-C3-Cl4 7°; N8-C9-O10-C11 -70°; C9-O10-C11-C12 179°; C2 on C3 equatorial; Cl4 on C3 axial; O10 on C9 equatorial", "energy_above_the_lowest_ev": 0.039}
{"conformer": "3", "shape": "C1-C2-C3-Cl4 8°; N8-C9-O10-C11 -74°; C9-O10-C11-C12 -86°; C2 on C3 equatorial; Cl4 on C3 axial; O10 on C9 equatorial", "energy_above_the_lowest_ev": 0.075}
{"conformer": "4", "shape": "C1-C2-C3-Cl4 -127°; N8-C9-O10-C11 -65°; C9-O10-C11-C12 -83°; C2 on C3 equatorial; Cl4 on C3 axial; O10 on C9 equatorial", "energy_above_the_lowest_ev": 0.108}